Calculated electron affinities of radicals (gas phase, 298.15 K, ±0.5 kcal/mol):

radical	anion	electron affinity (kcal/mol)
O=S1(=O)[CH]CC=C1c1ccco1	O=S1(=O)[CH-]CC=C1c1ccco1	45.5
O=S1(=O)[CH]CC=C1c1cccs1	O=S1(=O)[CH-]CC=C1c1cccs1	46.3